# Bonds broken and formed (calculated, gas phase, 298.15 K, bond dissociation enthalpies in kcal/mol, machine-learned potential, ±0.6 kcal/mol)

CS(=O)(=O)CC=Cc1cccc(F)c1 + hydrogen, [H][H] -> fluorobenzene, Fc1ccccc1 + C=CCS(C)(=O)=O; broken C-C in CS(=O)(=O)CC=Cc1cccc(F)c1 117.3, H-H in hydrogen, [H][H] 104.1; formed C-H in fluorobenzene, Fc1ccccc1 112.9, C-H in C=CCS(C)(=O)=O 111.5; ΔH 221.4 - 224.4 = -3.0 kcal/mol

CS(=O)(=O)CC=Cc1cccc(O)c1 + chlorine, ClCl -> CS(=O)(=O)CC=Cc1cc(O)cc(Cl)c1 + hydrogen chloride, Cl; broken C-H in CS(=O)(=O)CC=Cc1cccc(O)c1 113.0, Cl-Cl in chlorine, ClCl 57.8; formed C-Cl in CS(=O)(=O)CC=Cc1cc(O)cc(Cl)c1 96.7, H-Cl in hydrogen chloride, Cl 103.0; ΔH 170.8 - 199.7 = -28.9 kcal/mol

CS(=O)(=O)CC=Cc1cccc(S)c1 + hydrogen fluoride, F -> Fc1cccc(S)c1 + C=CCS(C)(=O)=O; broken C-C in CS(=O)(=O)CC=Cc1cccc(S)c1 117.3, F-H in hydrogen fluoride, F 136.3; formed C-F in Fc1cccc(S)c1 126.2, C-H in C=CCS(C)(=O)=O 111.5; ΔH 253.6 - 237.7 = 15.9 kcal/mol

CS(=O)(=O)CC=Cc1cccc([N+](=O)[O-])c1 + chloromethane, CCl -> CC=CCS(C)(=O)=O + O=[N+]([O-])c1cccc(Cl)c1; broken C-C in CS(=O)(=O)CC=Cc1cccc([N+](=O)[O-])c1 117.6, C-Cl in chloromethane, CCl 83.6; formed C-C in CC=CCS(C)(=O)=O 102.5, C-Cl in O=[N+]([O-])c1cccc(Cl)c1 96.2; ΔH 201.2 - 198.7 = 2.5 kcal/mol